Calculated conformers (gas phase, atoms numbered as in the SMILES, hydrogens last, machine-learned potential, ±0.004 eV)

C[Si](C)(C)CC(CN)CN:

conformer: shape | ΔE (eV)
1: C1-Si2-C5-C6 -66°; Si2-C5-C6-C7 150°; C5-C6-C7-N8 -180°; C6-C7-N8-H25 -176°; C5-C6-C9-N10 157°; hydrogen bond N10-H···N8 2.27 Å | 0.000
2: C1-Si2-C5-C6 -41°; Si2-C5-C6-C7 -59°; C5-C6-C7-N8 -62°; C6-C7-N8-H25 -171°; C5-C6-C9-N10 -178° | 0.015
3: C1-Si2-C5-C6 41°; Si2-C5-C6-C7 -172°; C5-C6-C7-N8 -56°; C6-C7-N8-H25 -46°; C5-C6-C9-N10 58° | 0.025
4: C1-Si2-C5-C6 64°; Si2-C5-C6-C7 -146°; C5-C6-C7-N8 66°; C6-C7-N8-H25 71°; C5-C6-C9-N10 -167° | 0.033
5: C1-Si2-C5-C6 75°; Si2-C5-C6-C7 68°; C5-C6-C7-N8 57°; C6-C7-N8-H25 54°; C5-C6-C9-N10 -59° | 0.082

Cc1ccc([C@@H](C)CN)cc1:

1: C4-C5-C6-C7 -58°; C5-C6-C8-N9 61°; C6-C8-N9-H23 -63° | 0.000
2: C4-C5-C6-C7 152°; C5-C6-C8-N9 -62°; C6-C8-N9-H23 56° | 0.035
3: C4-C5-C6-C7 -57°; C5-C6-C8-N9 174°; C6-C8-N9-H23 -169° | 0.048
4: C4-C5-C6-C7 -62°; C5-C6-C8-N9 62°; C6-C8-N9-H23 -175° | 0.086
5: C4-C5-C6-C7 46°; C5-C6-C8-N9 -67°; C6-C8-N9-H23 49° | 0.125

Cc1ccc([C@@H](CN)CC(C)(C)C)cc1:

1: C4-C5-C6-C7 -66°; C5-C6-C7-N8 -57°; C6-C7-N8-H24 57°; C5-C6-C9-C10 66°; C6-C9-C10-C11 -73° | 0.000
2: C4-C5-C6-C7 113°; C5-C6-C7-N8 -56°; C6-C7-N8-H24 57°; C5-C6-C9-C10 68°; C6-C9-C10-C11 170° | 0.001
3: C4-C5-C6-C7 107°; C5-C6-C7-N8 -63°; C6-C7-N8-H24 180°; C5-C6-C9-C10 134°; C6-C9-C10-C11 176° | 0.039
4: C4-C5-C6-C7 110°; C5-C6-C7-N8 -169°; C6-C7-N8-H24 55°; C5-C6-C9-C10 68°; C6-C9-C10-C11 51° | 0.050
5: C4-C5-C6-C7 104°; C5-C6-C7-N8 -168°; C6-C7-N8-H24 -173°; C5-C6-C9-C10 84°; C6-C9-C10-C11 67° | 0.051

Cc1ccc([C@@H](CN)CC2CCC2)cc1:

1: C4-C5-C6-C7 118°; C5-C6-C7-N8 -57°; C6-C7-N8-H24 57°; C5-C6-C9-C10 62°; C6-C9-C10-C11 -76° | 0.000
2: C4-C5-C6-C7 94°; C5-C6-C7-N8 63°; C6-C7-N8-H24 -72°; C5-C6-C9-C10 60°; C6-C9-C10-C11 170° | 0.026
3: C4-C5-C6-C7 120°; C5-C6-C7-N8 -57°; C6-C7-N8-H24 -59°; C5-C6-C9-C10 63°; C6-C9-C10-C11 172° | 0.030
4: C4-C5-C6-C7 -70°; C5-C6-C7-N8 -61°; C6-C7-N8-H24 -179°; C5-C6-C9-C10 166°; C6-C9-C10-C11 -64° | 0.031
5: C4-C5-C6-C7 91°; C5-C6-C7-N8 64°; C6-C7-N8-H24 -58°; C5-C6-C9-C10 63°; C6-C9-C10-C11 171° | 0.032

Cc1ccc([C@@H](CN)Cc2ccncc2)cc1:

1: C4-C5-C6-C7 127°; C5-C6-C7-N8 -57°; C6-C7-N8-H26 57°; C5-C6-C9-C10 60°; C6-C9-C10-C11 83° | 0.000
2: C4-C5-C6-C7 90°; C5-C6-C7-N8 65°; C6-C7-N8-H26 -70°; C5-C6-C9-C10 169°; C6-C9-C10-C11 99° | 0.013
3: C4-C5-C6-C7 128°; C5-C6-C7-N8 -170°; C6-C7-N8-H26 72°; C5-C6-C9-C10 66°; C6-C9-C10-C11 85° | 0.019
4: C4-C5-C6-C7 -36°; C5-C6-C7-N8 -174°; C6-C7-N8-H26 -175°; C5-C6-C9-C10 -66°; C6-C9-C10-C11 -91° | 0.023
5: C4-C5-C6-C7 -38°; C5-C6-C7-N8 -62°; C6-C7-N8-H26 -180°; C5-C6-C9-C10 -62°; C6-C9-C10-C11 87° | 0.044

Cc1ccc(C[C@@H](CN)B(O)O)cc1:

1: C4-C5-C6-C7 -108°; C5-C6-C7-C8 63°; C6-C7-C8-N9 -175°; C7-C8-N9-H25 69°; C6-C7-B10-O11 26°; hydrogen bond O12-H···N9 1.88 Å | 0.000
2: C4-C5-C6-C7 119°; C5-C6-C7-C8 168°; C6-C7-C8-N9 -175°; C7-C8-N9-H25 -175°; C6-C7-B10-O11 31°; hydrogen bond O12-H···N9 1.88 Å | 0.106
3: C4-C5-C6-C7 -88°; C5-C6-C7-C8 -64°; C6-C7-C8-N9 -57°; C7-C8-N9-H25 -61°; C6-C7-B10-O11 -121° | 0.238
4: C4-C5-C6-C7 -77°; C5-C6-C7-C8 162°; C6-C7-C8-N9 71°; C7-C8-N9-H25 -67°; C6-C7-B10-O11 -10° | 0.370
5: C4-C5-C6-C7 88°; C5-C6-C7-C8 -68°; C6-C7-C8-N9 -168°; C7-C8-N9-H25 72°; C6-C7-B10-O11 -100° | 0.421